Geometry (computed, isolated molecules, Å, at the energy minimum)

48
C15H25N5O2Si
H 1.9312 -2.6744 0.2556
N -0.4555 -1.1521 0.2438
H -2.3470 -1.0575 1.0635
C -1.9466 -4.2208 1.2366
C -1.8008 -1.6901 0.3641
H -2.3178 -1.6062 -0.5881
C 1.2034 -2.8984 -0.5195
H 0.4005 -2.0877 1.9658
N 3.0300 1.2960 -4.2348
N 1.7833 3.1646 -3.7915
H 0.2335 -2.0642 -2.9361
H -2.0053 1.3353 1.3244
H 2.7771 -0.3699 -3.0794
H -1.0933 -1.0621 -2.3354
H -1.6519 2.2328 2.7993
H 1.7359 -3.2245 -1.4110
H 0.5574 -3.7041 -0.1774
N 0.7711 0.5222 -1.5139
C -1.8406 -0.8478 3.8395
C -1.8885 -3.0832 0.8398
C -1.2218 1.5702 2.0461
H -0.7962 5.2322 -1.8087
H -2.1695 -0.2148 4.6658
C 1.4279 1.2115 -2.4597
H 0.5198 1.0934 4.8335
C 0.1672 3.3648 -2.0321
C -0.0403 4.7890 -2.4487
H -0.3423 4.8329 -3.4934
H 1.2387 -0.6783 1.3371
C 2.4420 0.6409 -3.2544
H 0.8962 5.3391 -2.3768
O -0.4401 2.8664 -1.0949
H 0.2345 1.0086 -0.8064
H -2.7224 -1.1087 3.2543
H -0.4548 2.1316 1.5110
H 1.3340 -0.4145 4.4285
H -1.4455 -1.7711 4.2660
H -2.0068 -5.2222 1.5853
H 1.6548 1.0408 3.4855
C 0.8758 0.4806 4.0042
C 0.3609 -1.6757 -0.8487
O 1.3702 -0.6656 -1.1076
N 2.6908 2.5619 -4.5143
C -0.4551 -1.9127 -2.1071
Si -0.5239 0.0384 2.8481
C 0.2447 -1.0881 1.5318
C 1.1506 2.5499 -2.7839
H -1.0658 -2.8083 -2.0057
SMILES: C#CCN(C[Si](C)(C)C)C(C)(C)ONc1cnnnc1C(C)=O

14
C2H3N5O2S2
C 1.0623 -0.3776 0.6339
S 0.5396 -0.8469 -0.9968
N -3.3142 0.3142 -1.7903
N 2.0185 -1.0028 1.2053
C -1.0486 -0.1355 -1.1447
N -1.4618 1.0622 -0.7965
N -2.7472 1.2738 -1.1672
O 2.4502 -2.0884 0.4355
H -0.1847 2.0539 0.2621
S -2.2822 -0.9958 -1.9425
N 0.3875 0.6219 1.3284
O 0.6429 1.8972 0.7457
H 3.1732 -2.4416 0.9588
H 0.7644 0.6655 2.2683
SMILES: O/N=C(/NO)Sc1nnns1

24
C7H11F3O3
F -1.5397 -3.2711 1.0457
C -0.0529 -0.0182 -0.0351
O -0.4753 0.7656 1.0478
F -1.0087 -1.6462 2.3509
C 1.4325 -0.3193 0.0637
H -2.1417 0.1266 -1.9445
H -1.9452 -1.0288 -0.0163
C -0.8915 -1.2977 0.0006
H -0.6563 -1.8779 -0.8900
H 0.1042 2.6010 0.2587
C 0.1969 2.0115 1.1708
F 0.5242 -2.7094 1.2812
H 2.0731 0.8645 -1.6728
H -2.0939 1.4146 -0.7141
H 3.4367 0.3391 -0.5434
H -0.2836 2.5309 1.9936
C -1.5820 0.9872 -1.5765
H 1.7528 -0.5872 1.0639
C -0.7173 -2.2184 1.1830
H -1.5234 1.7295 -2.3666
C 2.4124 0.2229 -0.8735
O 1.9673 -1.1351 -0.9683
H 1.2540 1.8742 1.4017
O -0.2424 0.6417 -1.2606
SMILES: COC(CC(F)(F)F)(OC)[C@@H]1CO1